# Enthalpies of isomers (computed, isolated molecules, 298.15 K)

## C6H11NOSi (±0.8 kJ/mol)

isomer: ΔH relative to the lowest isomer listed (kJ/mol)
- C[Si](C)(C)O/C=C\C#N: 1
- C[Si](C)(C)O/C=C/C#N: 0

## C20H22N4 (±1.4 kJ/mol)

- C[C@@H](C/N=N\c1ccc2ccccc2n1)c1ccc(N(C)C)cc1: 24
- C[C@@H](C/N=N/c1ccc2ccccc2n1)c1ccc(N(C)C)cc1: 0

## C3H8N2S (±0.7 kJ/mol)

- CS[C@@H]1N[C@@H]1N: 2
- CS[C@@H]1N[C@H]1N: 0

## C3H7BrO2Si (±1.4 kJ/mol)

- O=C(C[SiH3])OCBr: 201
- CC(=O)[SiH2]OCBr: 154
- CC(=O)CO[SiH2]Br: 0

## C7H14N2O2 (±0.9 kJ/mol)

- CC(C)(C)C/N=C\C[N+](=O)[O-]: 15
- CC(C)(C)C/N=C/C[N+](=O)[O-]: 0

## C6H12NOP (±0.8 kJ/mol)

- C=CC/C(=N/O)P(C)C: 5
- C=CC/C(=N\O)P(C)C: 0

## C12H16BNO3 (±1.1 kJ/mol)

- C=C[C@@H](OC/C=C\c1ccc(N)cc1)B(O)O: 9
- C=C[C@@H](OC/C=C/c1ccc(N)cc1)B(O)O: 0

## C13H19N3S (±3 kJ/mol)

- c1nncc2c1CS[C@@H](NCC1CCCC1)C2: 48
- C(=N/c1ccc[nH]1)/[C@@H]1SCCC[C@@H]2CCN[C@H]21: 19
- C=C(CSc1ncncn1)C1CCCCCC1: 0